# Calculated electron affinities of radicals (gas phase, 298.15 K, ±0.6 kcal/mol)

radical                    anion                       electron affinity (kcal/mol)
CC[CH]C(=O)N(C)COC(F)(F)F  CC[CH-]C(=O)N(C)COC(F)(F)F  46.8